**Calculated electron affinities of radicals (isolated molecules, 298.15 K, from a machine-learned potential, ±0.02 eV)**

radical: anion, electron affinity (eV)
O=CC1=CC(Br)=N[N]1: O=Cc1cc(Br)n[n-]1, 3.948
[O]C(=O)c1cc(C=O)[nH]n1: O=Cc1cc(C(=O)[O-])n[nH]1, 3.811
O=CC1=CC(C(=O)O)=N[N]1: O=Cc1cc(C(=O)O)n[n-]1, 4.583
O=CC1=CC(C=O)=N[N]1: O=Cc1cc(C=O)[n-]n1, 4.351